# Calculated isomers (isolated molecules, 298.15 K)

## C16H16OS (±0.03 eV)

| isomer | enthalpy above the lowest of these (eV) |
| --- | --- |
| C1=C[C@H](Oc2ccccc2)[C@@H](c2cccs2)CC1 | 0.059 |
| C1=C[C@H](c2cccs2)[C@@H](Oc2ccccc2)CC1 | 0.000 |

## C4H5F3N2O2 (±0.02 eV)

| isomer | enthalpy above the lowest of these (eV) |
| --- | --- |
| NC(=O)/C(CC(F)(F)F)=N/O | 0.350 |
| N#C[C@](O)(CN)OC(F)(F)F | 0.000 |
| N#C[C@](N)(O)COC(F)(F)F | 0.038 |
| NC(=O)[C@H]1C[N@]1OC(F)(F)F | 1.498 |
| N#C[C@](N)(CO)OC(F)(F)F | 0.141 |

## C8H11F2NO2 (±0.02 eV)

| isomer | enthalpy above the lowest of these (eV) |
| --- | --- |
| CC(=O)N[C@H]1CC[C@@H](C(F)F)C1=O | 0.000 |
| C=C[C@H](OC/C=C/C(F)F)C(N)=O | 1.744 |

## C11H11FN2O2S (±0.012 eV)

| isomer | enthalpy above the lowest of these (eV) |
| --- | --- |
| CC(=O)c1c(SC2CC2)ncc(F)c1/C=N/O | 0.000 |
| CC(=O)c1c(SC2CC2)ncc(F)c1/C=N\O | 0.089 |